**Bond dissociation enthalpy by substituent, computed (gas phase, 298.15 K, machine-learned potential, ±2 kJ/mol)**

substituent: molecule | product | bond dissociation enthalpy (kJ/mol)
- dimethylamino: CN(C)c1cccc(CO)c1 | CN(C)c1[c]c(CO)ccc1 + [H] | 467
- phenyl: OCc1cccc(-c2ccccc2)c1 | OCc1[c]c(-c2ccccc2)ccc1 + [H] | 470
- ethyl: CCc1cccc(CO)c1 | CCc1[c]c(CO)ccc1 + [H] | 471
- H: OCc1ccccc1 | OCc1[c]cccc1 + [H] | 471
- methylthio: CSc1cccc(CO)c1 | CSc1[c]c(CO)ccc1 + [H] | 472
- aminomethyl: NCc1cccc(CO)c1 | NCc1[c]c(CO)ccc1 + [H] | 473
- mercapto: OCc1cccc(S)c1 | OCc1[c]c(S)ccc1 + [H] | 475
- amino: Nc1cccc(CO)c1 | Nc1[c]c(CO)ccc1 + [H] | 477
- ethynyl: C#Cc1cccc(CO)c1 | C#Cc1[c]c(CO)ccc1 + [H] | 477
- bromo: OCc1cccc(Br)c1 | OCc1[c]c(Br)ccc1 + [H] | 477
- trifluoromethyl: OCc1cccc(C(F)(F)F)c1 | OCc1[c]c(C(F)(F)F)ccc1 + [H] | 478
- methylsulfonyl: CS(=O)(=O)c1cccc(CO)c1 | CS(=O)(=O)c1[c]c(CO)ccc1 + [H] | 478

- chloro: NC(C(=O)OCCl)C1CC1 | NC([C]=O)C1CC1 + [O]CCl | 401
- bromo: NC(C(=O)OCBr)C1CC1 | NC([C]=O)C1CC1 + [O]CBr | 402
- acetoxy: CC(=O)OCOC(=O)C(N)C1CC1 | CC(=O)OC[O] + NC([C]=O)C1CC1 | 402
- methylthio: CSCOC(=O)C(N)C1CC1 | CSC[O] + NC([C]=O)C1CC1 | 407
- carbamoyl: NC(=O)COC(=O)C(N)C1CC1 | NC(=O)C[O] + NC([C]=O)C1CC1 | 412
- amino: NCOC(=O)C(N)C1CC1 | NC[O] + NC([C]=O)C1CC1 | 414
- formyl: NC(C(=O)OCC=O)C1CC1 | NC([C]=O)C1CC1 + [O]CC=O | 417
- isopropyl: CC(C)COC(=O)C(N)C1CC1 | CC(C)C[O] + NC([C]=O)C1CC1 | 418
- H: COC(=O)C(N)C1CC1 | C[O] + NC([C]=O)C1CC1 | 418
- ethyl: CCCOC(=O)C(N)C1CC1 | CCC[O] + NC([C]=O)C1CC1 | 418
- phenyl: NC(C(=O)OCc1ccccc1)C1CC1 | NC([C]=O)C1CC1 + [O]Cc1ccccc1 | 419
- carboxy: NC(C(=O)OCC(=O)O)C1CC1 | NC([C]=O)C1CC1 + [O]CC(=O)O | 422

- aminomethyl: CNC(=O)C(N)CN | [CH2]NC(=O)C(N)CN + [H] | 389
- ethyl: CCC(N)C(=O)NC | [CH2]NC(=O)C(N)CC + [H] | 389
- benzyl: CNC(=O)C(N)Cc1ccccc1 | [CH2]NC(=O)C(N)Cc1ccccc1 + [H] | 390
- 2-furyl: CNC(=O)C(N)c1ccco1 | [CH2]NC(=O)C(N)c1ccco1 + [H] | 390
- isopropenyl: C=C(C)C(N)C(=O)NC | [CH2]NC(=O)C(N)C(=C)C + [H] | 390
- propargyl: C#CCC(N)C(=O)NC | C#CCC(N)C(=O)N[CH2] + [H] | 390
- carboxymethyl: CNC(=O)C(N)CC(=O)O | [CH2]NC(=O)C(N)CC(=O)O + [H] | 390
- dihydroxyboryl: CNC(=O)C(N)B(O)O | [CH2]NC(=O)C(N)B(O)O + [H] | 391
- acetamido: CNC(=O)C(N)NC(C)=O | [CH2]NC(=O)C(N)NC(C)=O + [H] | 391
- acetoxy: CNC(=O)C(N)OC(C)=O | [CH2]NC(=O)C(N)OC(C)=O + [H] | 391
- ethynyl: C#CC(N)C(=O)NC | C#CC(N)C(=O)N[CH2] + [H] | 392
- methylthio: CNC(=O)C(N)SC | [CH2]NC(=O)C(N)SC + [H] | 394